Vibrations (calculated, gas phase, harmonic)

CC(=O)O[C@H](CN)C(N)=O, C5H10N2O3

Vibrational wavenumbers, cm⁻¹: 44, 47, 94, 124, 127, 190, 246, 268, 311, 350, 374, 400, 443, 534, 606, 613, 658, 692, 742, 820, 897, 901, 966, 995, 1025, 1072, 1075, 1118, 1166, 1218, 1288, 1309, 1354, 1392, 1401, 1417, 1440, 1480, 1481, 1488, 1626, 1668, 1761, 1781, 3057, 3068, 3071, 3114, 3144, 3185, 3515, 3564, 3602, 3714
Zero-point energy: 430.8 kJ/mol
Entropy at 298.15 K (vibrations below 60 cm^-1 counted as 60): 434.1 J/(mol K)
Rotational constants (GHz): 1.881, 1.033, 0.763

Clc1ccc([C@H]2CC[C@H]2c2ccccc2)cc1, C16H15Cl

Vibrational wavenumbers, cm⁻¹: 22, 42, 52, 81, 98, 172, 182, 253, 269, 281, 324, 386, 402, 412, 416, 479, 510, 529, 544, 626, 636, 655, 710, 711, 732, 754, 768, 787, 836, 839, 857, 896, 907, 932, 949, 959, 978, 986, 987, 1004, 1017, 1025, 1034, 1046, 1058, 1080, 1116, 1121, 1126, 1173, 1180, 1200, 1204, 1226, 1231, 1239, 1254, 1270, 1275, 1309, 1325, 1328, 1352, 1373, 1389, 1442, 1483, 1491, 1511, 1533, 1534, 1619, 1630, 1645, 1652, 3053, 3068, 3071, 3078, 3121, 3134, 3167, 3172, 3178, 3189, 3194, 3196, 3207, 3210, 3212
Zero-point energy: 692.1 kJ/mol
Entropy at 298.15 K (vibrations below 60 cm^-1 counted as 60): 497.6 J/(mol K)
Rotational constants (GHz): 0.656, 0.303, 0.239

COC(=O)c1cc(C2CC2)nc(C(C)(C)C)n1, C13H18N2O2

Vibrational wavenumbers, cm⁻¹: 17, 29, 53, 90, 102, 118, 121, 154, 158, 208, 218, 236, 271, 275, 278, 283, 299, 333, 342, 354, 389, 413, 460, 540, 565, 567, 626, 704, 758, 792, 801, 824, 825, 839, 868, 896, 924, 939, 953, 958, 964, 966, 1008, 1032, 1051, 1053, 1060, 1092, 1108, 1129, 1143, 1185, 1203, 1213, 1223, 1228, 1244, 1248, 1263, 1276, 1362, 1391, 1394, 1408, 1433, 1442, 1459, 1460, 1482, 1484, 1490, 1494, 1497, 1502, 1504, 1506, 1507, 1530, 1600, 1632, 1777, 3030, 3033, 3040, 3066, 3105, 3107, 3115, 3121, 3130, 3132, 3148, 3150, 3152, 3184, 3189, 3222, 3243, 3255
Zero-point energy: 771.9 kJ/mol
Entropy at 298.15 K (vibrations below 60 cm^-1 counted as 60): 555.9 J/(mol K)
Rotational constants (GHz): 0.576, 0.350, 0.233

CN([C@H]1CCCCN1)[C@@H]1CCSCC[C@H]1[Si](C)(C)C, C15H32N2SSi

Vibrational wavenumbers, cm⁻¹: 26, 40, 49, 67, 78, 107, 115, 156, 165, 173, 186, 188, 196, 202, 206, 212, 214, 227, 236, 237, 257, 266, 302, 312, 342, 368, 387, 421, 438, 458, 472, 527, 529, 568, 603, 628, 666, 674, 690, 693, 704, 726, 762, 768, 797, 805, 827, 849, 853, 861, 866, 872, 874, 906, 924, 945, 949, 958, 987, 1019, 1040, 1045, 1069, 1077, 1087, 1101, 1121, 1141, 1146, 1150, 1161, 1173, 1181, 1187, 1221, 1240, 1249, 1260, 1262, 1280, 1284, 1291, 1293, 1304, 1307, 1320, 1336, 1338, 1347, 1365, 1372, 1380, 1389, 1397, 1410, 1419, 1425, 1455, 1459, 1462, 1463, 1465, 1468, 1472, 1475, 1476, 1479, 1482, 1489, 1497, 1497, 1500, 1508, 1512, 1516, 2926, 2950, 2985, 3010, 3016, 3020, 3021, 3023, 3023, 3023, 3026, 3035, 3038, 3038, 3045, 3069, 3070, 3077, 3077, 3080, 3088, 3090, 3094, 3099, 3101, 3103, 3106, 3107, 3111, 3123, 3135, 3547
Zero-point energy: 1202.4 kJ/mol
Entropy at 298.15 K (vibrations below 60 cm^-1 counted as 60): 647.9 J/(mol K)
Rotational constants (GHz): 0.397, 0.226, 0.172

CC(C)(C)[C@]1(F)CSc2cc(Cl)c(CC(F)F)cc21, C14H16ClF3S

Vibrational wavenumbers, cm⁻¹: 36, 40, 57, 62, 77, 102, 136, 167, 184, 212, 242, 245, 258, 273, 286, 296, 306, 318, 338, 353, 377, 393, 411, 438, 447, 480, 490, 516, 529, 568, 581, 618, 657, 709, 738, 767, 777, 803, 866, 879, 888, 928, 934, 953, 958, 966, 1019, 1029, 1038, 1051, 1072, 1107, 1118, 1128, 1150, 1182, 1203, 1230, 1245, 1261, 1267, 1278, 1287, 1308, 1323, 1330, 1402, 1403, 1407, 1422, 1433, 1438, 1479, 1479, 1488, 1492, 1498, 1499, 1514, 1517, 1531, 1601, 1645, 3035, 3041, 3045, 3073, 3085, 3107, 3110, 3112, 3116, 3119, 3130, 3133, 3134, 3159, 3199, 3209
Zero-point energy: 719.8 kJ/mol
Entropy at 298.15 K (vibrations below 60 cm^-1 counted as 60): 583.1 J/(mol K)
Rotational constants (GHz): 0.474, 0.213, 0.165

Cc1nsc(SCc2ccc(CN)cc2)n1, C11H13N3S2

Vibrational wavenumbers, cm⁻¹: 14, 23, 40, 52, 79, 111, 116, 161, 194, 206, 251, 272, 287, 320, 349, 372, 413, 442, 468, 470, 562, 582, 595, 647, 670, 682, 717, 741, 766, 829, 832, 841, 854, 864, 893, 968, 971, 990, 1004, 1028, 1040, 1066, 1068, 1079, 1125, 1178, 1181, 1199, 1230, 1241, 1275, 1292, 1325, 1343, 1354, 1399, 1425, 1437, 1451, 1463, 1479, 1488, 1516, 1541, 1553, 1625, 1656, 1666, 2995, 3055, 3055, 3070, 3124, 3140, 3165, 3168, 3170, 3197, 3202, 3501, 3591
Zero-point energy: 596.9 kJ/mol
Entropy at 298.15 K (vibrations below 60 cm^-1 counted as 60): 536.1 J/(mol K)
Rotational constants (GHz): 0.673, 0.240, 0.215